# Calculated conformers (isolated molecules, atoms numbered as in the SMILES, hydrogens last, machine-learned potential, ±0.4 kJ/mol)

## CC[P@](C)c1cc(C(O)(O)[C@@]2(C)c3nsnc3[C@H]2F)ccc1F

| conformer | shape | ΔE (kJ/mol) |
| --- | --- | --- |
| 1 | C1-C2-P3-C4 -73°; C2-P3-C5-C6 -9°; C6-C7-C8-O9 40°; C7-C8-O9-H33 180°; C7-C8-O10-H34 -63° | 0.00 |
| 2 | C1-C2-P3-C4 170°; C2-P3-C5-C6 -127°; C6-C7-C8-O9 -140°; C7-C8-O9-H33 57°; C7-C8-O10-H34 -176° | 0.42 |
| 3 | C1-C2-P3-C4 170°; C2-P3-C5-C6 51°; C6-C7-C8-O9 158°; C7-C8-O9-H33 -63°; C7-C8-O10-H34 179° | 1.05 |
| 4 | C1-C2-P3-C4 -177°; C2-P3-C5-C6 -6°; C6-C7-C8-O9 -14°; C7-C8-O9-H33 -174°; C7-C8-O10-H34 53° | 1.87 |
| 5 | C1-C2-P3-C4 -76°; C2-P3-C5-C6 -127°; C6-C7-C8-O9 -146°; C7-C8-O9-H33 178°; C7-C8-O10-H34 -60° | 2.77 |

## CC[P@](C)c1cc(C(O)(O)[C@@]2(C)c3nsnc3[C@@H]2F)ccc1F

| conformer | shape | ΔE (kJ/mol) |
| --- | --- | --- |
| 1 | C1-C2-P3-C4 174°; C2-P3-C5-C6 -122°; C6-C7-C8-O9 -36°; C7-C8-O9-H33 -58°; C7-C8-O10-H34 -178° | 0.00 |
| 2 | C1-C2-P3-C4 -75°; C2-P3-C5-C6 -125°; C6-C7-C8-O9 -38°; C7-C8-O9-H33 -57°; C7-C8-O10-H34 -178° | 2.49 |
| 3 | C1-C2-P3-C4 172°; C2-P3-C5-C6 -126°; C6-C7-C8-O9 -142°; C7-C8-O9-H33 53°; C7-C8-O10-H34 -178° | 4.74 |
| 4 | C1-C2-P3-C4 -72°; C2-P3-C5-C6 -13°; C6-C7-C8-O9 -22°; C7-C8-O9-H33 -178°; C7-C8-O10-H34 52° | 6.18 |

## CC[P@](C)c1cc([C@H](O)c2cnc(/C=N/O)c(S)n2)cs1

| conformer | shape | ΔE (kJ/mol) |
| --- | --- | --- |
| 1 | C1-C2-P3-C4 170°; C2-P3-C5-C6 -120°; C6-C7-C8-O9 -153°; C7-C8-O9-H32 -140°; C7-C8-C10-C11 -44°; hydrogen bond O9-H···N19 1.98 Å | 0.00 |
| 2 | C1-C2-P3-C4 170°; C2-P3-C5-C6 -117°; C6-C7-C8-O9 -154°; C7-C8-O9-H32 -155°; C7-C8-C10-C11 -27°; hydrogen bond O9-H···N19 2.07 Å | 0.36 |
| 3 | C1-C2-P3-C4 -74°; C2-P3-C5-C6 -120°; C6-C7-C8-O9 54°; C7-C8-O9-H32 -135°; C7-C8-C10-C11 -49°; hydrogen bond O9-H···N19 1.99 Å | 2.09 |
| 4 | C1-C2-P3-C4 52°; C2-P3-C5-C6 -89°; C6-C7-C8-O9 -169°; C7-C8-O9-H32 -97°; C7-C8-C10-C11 -82°; hydrogen bond O9-H···N19 2.05 Å | 5.71 |